Electron affinities of radicals, calculated (gas phase, 298.15 K, from a machine-learned potential, ±2 kJ/mol)

radical	anion	electron affinity (kJ/mol)
CO[N]c1ccccc1	CO[N-]c1ccccc1	130.4